**Calculated conformers of CC(C)(C)[C@@H]1CS[C@H]2[C@@H]1OC[C@@H]1CCS[C@@H]12 (isolated molecules, atoms numbered as in the SMILES, hydrogens last, ±0.1 kcal/mol)**

conformer	shape	relative energy (kcal/mol)
1	C1-C2-C5-C6 47°; S7 on C8 axial; C5 on C9 equatorial; C13 on C12 equatorial; S15 on C16 axial	0.00
2	C1-C2-C5-C6 -69°	5.15